# Bond lengths and angles, computed (gas phase, atoms numbered as in the SMILES, hydrogens last)

## C#C[C@H]1CNCC[C@@H]2[C@H]1CCC[C@H]2C(=O)OC

bond	length (Å)
C1#C2	1.207
C2-C3	1.463
C3-C4	1.549
C4-N5	1.444
N5-C6	1.458
C6-C7	1.531
C7-C8	1.537
C8-C9	1.540
C9-C10	1.532
C10-C11	1.522
C11-C12	1.521
C12-C13	1.532
C13-C14	1.509
C14=O15	1.206
C14-O16	1.344
O16-C17	1.432
C9-C3	1.547
C13-C8	1.537
C1-H18	1.062
C3-H19	1.095
C4-H20	1.090
C4-H21	1.093
N5-H22	1.013
C6-H23	1.093
C6-H24	1.091
C7-H25	1.093
C7-H26	1.094
C8-H27	1.095
C9-H28	1.094
C10-H29	1.092
C10-H30	1.094
C11-H31	1.091
C11-H32	1.093
C12-H33	1.091
C12-H34	1.094
C13-H35	1.089
C17-H36	1.087
C17-H37	1.087
C17-H38	1.084

angle	value (degrees)
C1-C2-C3	175.7
C2-C3-C4	109.7
C2-C3-C9	116.5
C4-C3-C9	111.5
C3-C4-N5	118.0
C4-N5-C6	116.3
N5-C6-C7	115.8
C6-C7-C8	117.4
C7-C8-C9	114.9
C7-C8-C13	109.0
C9-C8-C13	113.5
C8-C9-C10	110.7
C8-C9-C3	117.0
C10-C9-C3	112.5

## CO[C@@H]1C=C[C@@H](C(=O)O)C=C1

bond	length (Å)
C1-O2	1.415
O2-C3	1.428
C3-C4	1.498
C4=C5	1.332
C5-C6	1.503
C6-C7	1.517
C7=O8	1.200
C7-O9	1.350
C6-C10	1.496
C10=C11	1.331
C11-C3	1.498
C1-H12	1.092
C1-H13	1.086
C1-H14	1.092
C3-H15	1.092
C4-H16	1.083
C5-H17	1.081
C6-H18	1.098
O9-H19	0.965
C10-H20	1.082
C11-H21	1.083

angle	value (degrees)
C1-O2-C3	113.9
O2-C3-C4	111.4
O2-C3-C11	111.7
C4-C3-C11	112.6
C3-C4-C5	124.1
C4-C5-C6	122.8
C5-C6-C7	110.6
C5-C6-C10	113.4
C7-C6-C10	110.9
C6-C7-O8	126.0
C6-C7-O9	111.2
O8-C7-O9	122.8
C6-C10-C11	123.2
C10-C11-C3	124.0

## CC(=O)N[C@H]1CCCCCO1

bond	length (Å)
C1-C2	1.508
C2=O3	1.221
C2-N4	1.354
N4-C5	1.448
C5-C6	1.519
C6-C7	1.525
C7-C8	1.530
C8-C9	1.530
C9-C10	1.526
C10-O11	1.420
O11-C5	1.410
C1-H12	1.088
C1-H13	1.088
C1-H14	1.087
N4-H15	1.004
C5-H16	1.094
C6-H17	1.090
C6-H18	1.093
C7-H19	1.094
C7-H20	1.091
C8-H21	1.091
C8-H22	1.093
C9-H23	1.092
C9-H24	1.092
C10-H25	1.095
C10-H26	1.088

angle	value (degrees)
C1-C2-O3	122.1
C1-C2-N4	116.0
O3-C2-N4	121.8
C2-N4-C5	121.7
N4-C5-C6	111.7
N4-C5-O11	105.3
C6-C5-O11	109.9
C5-C6-C7	113.5
C6-C7-C8	115.6
C7-C8-C9	112.7
C8-C9-C10	113.8
C9-C10-O11	114.0
C10-O11-C5	115.0

## Cl/C=C/C1CCC1

bond	length (Å)
Cl1-C2	1.728
C2=C3	1.329
C3-C4	1.485
C4-C5	1.550
C5-C6	1.543
C6-C7	1.543
C7-C4	1.550
C2-H8	1.080
C3-H9	1.085
C4-H10	1.091
C5-H11	1.090
C5-H12	1.087
C6-H13	1.089
C6-H14	1.087
C7-H15	1.090
C7-H16	1.087

angle	value (degrees)
Cl1-C2-C3	122.8
C2-C3-C4	123.2
C3-C4-C5	118.7
C3-C4-C7	118.6
C5-C4-C7	87.5
C4-C5-C6	88.3
C5-C6-C7	88.0
C6-C7-C4	88.3